## Electron affinities of radicals (calculated, gas phase, 298.15 K, ±0.5 kcal/mol)

{"radical": "C[N+](C)([O-])CCC[O]", "anion": "C[N+](C)([O-])CCC[O-]", "electron_affinity_kcal_per_mol": 57.0}